Conformers of CC(C)C(=C=O)C[Si](C)(C)C (computed, isolated molecules, atoms numbered as in the SMILES, hydrogens last, ±0.1 kcal/mol):

conformer: shape | energy above the lowest (kcal/mol)
- 1: C1-C2-C4-C5 8°; C2-C4-C7-Si8 177°; C4-C7-Si8-C9 -59° | 0.00
- 2: C1-C2-C4-C5 17°; C2-C4-C7-Si8 95°; C4-C7-Si8-C9 67° | 0.23
- 3: C1-C2-C4-C5 8°; C2-C4-C7-Si8 -125°; C4-C7-Si8-C9 -61° | 0.73
- 4: C1-C2-C4-C5 -119°; C2-C4-C7-Si8 -126°; C4-C7-Si8-C9 58° | 1.04